Computed reaction enthalpies from bond strengths (gas phase, 298.15 K, bond dissociation enthalpies in kJ/mol, machine-learned potential, ±2 kJ/mol):

CC(=O)c1cccnc1C(N)=O + hydrogen chloride (Cl) -> CC(=O)c1ccc(Cl)nc1C(N)=O + hydrogen ([H][H])
Broken: C-H in CC(=O)c1cccnc1C(N)=O 454, Cl-H in hydrogen chloride (Cl) 431
Formed: C-Cl in CC(=O)c1ccc(Cl)nc1C(N)=O 390, H-H in hydrogen ([H][H]) 435
ΔH = 885 - 825 = 60 kJ/mol